## Torsional energies, computed (gas phase, the rest relaxed at each angle, atoms numbered as in the SMILES, hydrogens last, ±0.1 kcal/mol)

### O=C1C=CC=C[C@@H]1O

| C6-C7-O8-H14 angle (degrees) | relative energy (kcal/mol) |
| --- | --- |
| 0 | 7.4 |
| 30 | 7.2 |
| 60 | 6.8 |
| 90 | 6.7 |
| 120 | 5.8 |
| 150 | 3.6 |
| 180 | 1.2 |
| 210 | 0.0 |
| 240 | 0.9 |
| 270 | 3.0 |
| 300 | 4.6 |
| 330 | 6.2 |

### N=C=NCC(F)F

| N3-C4-C5-F6 angle (degrees) | relative energy (kcal/mol) |
| --- | --- |
| 0 | 5.2 |
| 30 | 3.0 |
| 60 | 0.0 |
| 90 | 1.0 |
| 120 | 3.3 |
| 150 | 1.6 |
| 180 | 1.5 |
| 210 | 1.6 |
| 240 | 3.3 |
| 270 | 1.0 |
| 300 | 0.0 |
| 330 | 3.0 |